Conformers of C=CC1(/N=C\[C@@H]2CCCc3ccc4ncncc4c32)CC1, calculated (gas phase, atoms numbered as in the SMILES, hydrogens last, machine-learned potential, ±0.1 kcal/mol):

conformer: shape, energy above the lowest (kcal/mol)
1: C1-C2-C3-N4 -142°; C2-C3-N4-C5 33°; N4-C5-C6-C7 -112°, 0.00
2: C1-C2-C3-N4 -1°; C2-C3-N4-C5 98°; N4-C5-C6-C7 -77°, 1.00
3: C1-C2-C3-N4 136°; C2-C3-N4-C5 -66°; N4-C5-C6-C7 -85°, 1.10